Conformers, computed (isolated molecules, atoms numbered as in the SMILES, hydrogens last, ±0.1 kcal/mol)

C#CC(C)(C)CC:

| conformer | shape | energy above the lowest (kcal/mol) |
| --- | --- | --- |
| 1 | C2-C3-C6-C7 62° | 0.00 |
| 2 | C2-C3-C6-C7 -180° | 0.88 |

CO[C@H](N)C(=O)NCc1ccc(C(F)(F)F)cc1:

| conformer | shape | energy above the lowest (kcal/mol) |
| --- | --- | --- |
| 1 | C1-O2-C3-N4 -68°; O2-C3-N4-H23 174°; O2-C3-C5-O6 171°; C3-C5-N7-C8 176°; C5-N7-C8-C9 -90° | 0.00 |
| 2 | C1-O2-C3-N4 -67°; O2-C3-N4-H23 -71°; O2-C3-C5-O6 172°; C3-C5-N7-C8 178°; C5-N7-C8-C9 -90° | 0.00 |
| 3 | C1-O2-C3-N4 -67°; O2-C3-N4-H23 171°; O2-C3-C5-O6 174°; C3-C5-N7-C8 178°; C5-N7-C8-C9 -92° | 0.03 |
| 4 | C1-O2-C3-N4 -67°; O2-C3-N4-H23 174°; O2-C3-C5-O6 176°; C3-C5-N7-C8 177°; C5-N7-C8-C9 -89° | 0.04 |
| 5 | C1-O2-C3-N4 -67°; O2-C3-N4-H23 173°; O2-C3-C5-O6 177°; C3-C5-N7-C8 -178°; C5-N7-C8-C9 91° | 0.05 |

O=C(CCOc1nnc2cccnc2n1)c1c(CO)c[nH]c1S:

| conformer | shape | energy above the lowest (kcal/mol) |
| --- | --- | --- |
| 1 | O1-C2-C3-C4 77°; C2-C3-C4-O5 -176°; C3-C4-O5-C6 -80°; C4-O5-C6-N7 180°; O1-C2-C16-C17 -11° | 0.00 |
| 2 | O1-C2-C3-C4 -3°; C2-C3-C4-O5 177°; C3-C4-O5-C6 179°; C4-O5-C6-N7 180°; O1-C2-C16-C17 175° | 0.17 |
| 3 | O1-C2-C3-C4 -123°; C2-C3-C4-O5 56°; C3-C4-O5-C6 -176°; C4-O5-C6-N7 180°; O1-C2-C16-C17 26°; hydrogen bond O19-H···O1 1.99 Å | 0.22 |
| 4 | O1-C2-C3-C4 -82°; C2-C3-C4-O5 -178°; C3-C4-O5-C6 161°; C4-O5-C6-N7 -178°; O1-C2-C16-C17 180° | 1.60 |
| 5 | O1-C2-C3-C4 0°; C2-C3-C4-O5 -172°; C3-C4-O5-C6 -79°; C4-O5-C6-N7 2°; O1-C2-C16-C17 -178° | 3.19 |

C=C(C)[C@H]1CC[C@H](N(C)C)C1:

| conformer | shape | energy above the lowest (kcal/mol) |
| --- | --- | --- |
| 1 | C1-C2-C4-C5 -2°; C6-C7-N8-C9 176° | 0.00 |
| 2 | C1-C2-C4-C5 115°; C6-C7-N8-C9 61° | 0.29 |
| 3 | C1-C2-C4-C5 -131°; C6-C7-N8-C9 176° | 0.56 |
| 4 | C1-C2-C4-C5 -13°; C6-C7-N8-C9 -176° | 0.69 |
| 5 | C1-C2-C4-C5 -107°; C6-C7-N8-C9 -177° | 0.80 |

C=C(C)[C@H]1CC[C@@H](N(C)C)C1:

| conformer | shape | energy above the lowest (kcal/mol) |
| --- | --- | --- |
| 1 | C1-C2-C4-C5 -120°; C6-C7-N8-C9 -63° | 0.00 |
| 2 | C1-C2-C4-C5 -119°; C6-C7-N8-C9 178° | 0.06 |
| 3 | C1-C2-C4-C5 113°; C6-C7-N8-C9 178° | 0.39 |
| 4 | C1-C2-C4-C5 -10°; C6-C7-N8-C9 179° | 1.01 |
| 5 | C1-C2-C4-C5 1°; C6-C7-N8-C9 -174° | 1.59 |

C#CC(=N)C[S@](C)=O:

| conformer | shape | energy above the lowest (kcal/mol) |
| --- | --- | --- |
| 1 | C2-C3-C5-S6 -81°; C3-C5-S6-C7 -77° | 0.00 |
| 2 | C2-C3-C5-S6 85°; C3-C5-S6-C7 67° | 0.38 |
| 3 | C2-C3-C5-S6 -114°; C3-C5-S6-C7 53° | 0.97 |
| 4 | C2-C3-C5-S6 58°; C3-C5-S6-C7 173° | 1.36 |
| 5 | C2-C3-C5-S6 -80°; C3-C5-S6-C7 -177° | 1.44 |